**Electron affinities of radicals, calculated (gas phase, 298.15 K, ±0.02 eV)**

radical	anion	electron affinity (eV)
c1nc2c([nH]1)CC[N]C2	c1nc2c([nH]1)CC[N-]C2	0.957
CC(C)c1cocc1[NH]	CC(C)c1cocc1[NH-]	1.247
CON1CC(C)[CH]C1=O	CON1CC(C)[CH-]C1=O	1.842
CC(C)(C)C1[CH]C(=O)N(Cl)C1	CC(C)(C)C1[CH-]C(=O)N(Cl)C1	2.071
CC(C)(CC[O])c1ccccc1	CC(C)(CC[O-])c1ccccc1	2.114
N#C[CH]c1cccc(N=[N+]=[N-])c1	N#C[CH-]c1cccc(N=[N+]=[N-])c1	2.272
C1=NC2=C(CCNC2)[N]1	c1nc2c([n-]1)CCNC2	2.448
[CH2]S(=O)(=O)CSCC(F)(F)F	[CH2-]S(=O)(=O)CSCC(F)(F)F	2.692
CS(=O)(=O)[CH]SCC(F)(F)F	CS(=O)(=O)[CH-]SCC(F)(F)F	2.696
[C]#CCC#CCC	[C-]#CCC#CCC	2.978